## Bond dissociation enthalpy by substituent, calculated (gas phase, 298.15 K, ±2 kJ/mol)

{"substituent": "amino", "molecule": "CSc1c[nH]c(N)n1", "product": "CSC1=C[N]C(N)=N1 + [H]", "bond_dissociation_enthalpy_kj_per_mol": 311}
{"substituent": "phenyl", "molecule": "CSc1c[nH]c(-c2ccccc2)n1", "product": "CSC1=C[N]C(c2ccccc2)=N1 + [H]", "bond_dissociation_enthalpy_kj_per_mol": 337}
{"substituent": "vinyl", "molecule": "C=Cc1nc(SC)c[nH]1", "product": "C=CC1=NC(SC)=C[N]1 + [H]", "bond_dissociation_enthalpy_kj_per_mol": 339}
{"substituent": "ethyl", "molecule": "CCc1nc(SC)c[nH]1", "product": "CCC1=NC(SC)=C[N]1 + [H]", "bond_dissociation_enthalpy_kj_per_mol": 351}
{"substituent": "methyl", "molecule": "CSc1c[nH]c(C)n1", "product": "CSC1=C[N]C(C)=N1 + [H]", "bond_dissociation_enthalpy_kj_per_mol": 351}
{"substituent": "ethynyl", "molecule": "C#Cc1nc(SC)c[nH]1", "product": "C#CC1=NC(SC)=C[N]1 + [H]", "bond_dissociation_enthalpy_kj_per_mol": 352}
{"substituent": "methylsulfonyl", "molecule": "CSc1c[nH]c(S(C)(=O)=O)n1", "product": "CSC1=C[N]C(S(C)(=O)=O)=N1 + [H]", "bond_dissociation_enthalpy_kj_per_mol": 376}
{"substituent": "acetyl", "molecule": "CSc1c[nH]c(C(C)=O)n1", "product": "CSC1=C[N]C(C(C)=O)=N1 + [H]", "bond_dissociation_enthalpy_kj_per_mol": 382}

{"substituent": "vinyl", "molecule": "C=CCC(=O)OC[SiH3]", "product": "[CH2]C=C + O=[C]OC[SiH3]", "bond_dissociation_enthalpy_kj_per_mol": 328}
{"substituent": "4-methylphenyl", "molecule": "Cc1ccc(CC(=O)OC[SiH3])cc1", "product": "[CH2]c1ccc(C)cc1 + O=[C]OC[SiH3]", "bond_dissociation_enthalpy_kj_per_mol": 338}
{"substituent": "methylthio", "molecule": "CSCC(=O)OC[SiH3]", "product": "[CH2]SC + O=[C]OC[SiH3]", "bond_dissociation_enthalpy_kj_per_mol": 356}
{"substituent": "carbamoyl", "molecule": "NC(=O)CC(=O)OC[SiH3]", "product": "[CH2]C(N)=O + O=[C]OC[SiH3]", "bond_dissociation_enthalpy_kj_per_mol": 380}
{"substituent": "fluoromethyl", "molecule": "O=C(CCF)OC[SiH3]", "product": "O=[C]OC[SiH3] + [CH2]CF", "bond_dissociation_enthalpy_kj_per_mol": 392}
{"substituent": "H", "molecule": "CC(=O)OC[SiH3]", "product": "[CH3] + O=[C]OC[SiH3]", "bond_dissociation_enthalpy_kj_per_mol": 395}

{"substituent": "methylsulfinyl", "molecule": "CS(=O)[SiH2]OCS(C)(=O)=O", "product": "CS(=O)[SiH]OCS(C)(=O)=O + [H]", "bond_dissociation_enthalpy_kj_per_mol": 377}
{"substituent": "H", "molecule": "CS(=O)(=O)CO[SiH3]", "product": "CS(=O)(=O)CO[SiH2] + [H]", "bond_dissociation_enthalpy_kj_per_mol": 389}
{"substituent": "4-pyridyl", "molecule": "CS(=O)(=O)CO[SiH2]c1ccncc1", "product": "CS(=O)(=O)CO[SiH]c1ccncc1 + [H]", "bond_dissociation_enthalpy_kj_per_mol": 391}
{"substituent": "fluoromethyl", "molecule": "CS(=O)(=O)CO[SiH2]CF", "product": "CS(=O)(=O)CO[SiH]CF + [H]", "bond_dissociation_enthalpy_kj_per_mol": 392}
{"substituent": "chloro", "molecule": "CS(=O)(=O)CO[SiH2]Cl", "product": "CS(=O)(=O)CO[SiH]Cl + [H]", "bond_dissociation_enthalpy_kj_per_mol": 392}
{"substituent": "cyano", "molecule": "CS(=O)(=O)CO[SiH2]C#N", "product": "CS(=O)(=O)CO[SiH]C#N + [H]", "bond_dissociation_enthalpy_kj_per_mol": 392}
{"substituent": "vinyl", "molecule": "C=C[SiH2]OCS(C)(=O)=O", "product": "C=C[SiH]OCS(C)(=O)=O + [H]", "bond_dissociation_enthalpy_kj_per_mol": 394}
{"substituent": "carboxymethyl", "molecule": "CS(=O)(=O)CO[SiH2]CC(=O)O", "product": "CS(=O)(=O)CO[SiH]CC(=O)O + [H]", "bond_dissociation_enthalpy_kj_per_mol": 398}